**Calculated conformers of O=NOCO (isolated molecules, atoms numbered as in the SMILES, hydrogens last, ±0.4 kJ/mol)**

conformer: shape | relative energy (kJ/mol)
1: O1-N2-O3-C4 -175°; N2-O3-C4-O5 86°; O3-C4-O5-H8 66° | 0.00
2: O1-N2-O3-C4 178°; N2-O3-C4-O5 -89°; O3-C4-O5-H8 77° | 1.66